# Conformers, computed (isolated molecules, atoms numbered as in the SMILES, hydrogens last, ±0.4 kJ/mol)

## C=CO[C@H](/C=C\c1ccco1)NC(C)=O

conformer: shape | energy above the lowest (kJ/mol)
1: C1-C2-O3-C4 -169°; C2-O3-C4-C5 -169°; O3-C4-C5-C6 160°; C5-C6-C7-C8 3°; O3-C4-N12-C13 -99° | 0.0
2: C1-C2-O3-C4 -169°; C2-O3-C4-C5 -169°; O3-C4-C5-C6 164°; C5-C6-C7-C8 -180°; O3-C4-N12-C13 -102° | 1.5
3: C1-C2-O3-C4 0°; C2-O3-C4-C5 -163°; O3-C4-C5-C6 161°; C5-C6-C7-C8 -178°; O3-C4-N12-C13 -116° | 1.8
4: C1-C2-O3-C4 2°; C2-O3-C4-C5 -163°; O3-C4-C5-C6 87°; C5-C6-C7-C8 -19°; O3-C4-N12-C13 -122° | 4.5
5: C1-C2-O3-C4 158°; C2-O3-C4-C5 -82°; O3-C4-C5-C6 160°; C5-C6-C7-C8 -176°; O3-C4-N12-C13 -96° | 11.0

## C=CO[C@H](/C=C/c1ccco1)OC

1: C1-C2-O3-C4 176°; C2-O3-C4-C5 62°; O3-C4-C5-C6 -132°; C5-C6-C7-C8 180°; O3-C4-O12-C13 -63° | 0.0
2: C1-C2-O3-C4 -10°; C2-O3-C4-C5 -166°; O3-C4-C5-C6 4°; C5-C6-C7-C8 179°; O3-C4-O12-C13 57° | 0.6
3: C1-C2-O3-C4 15°; C2-O3-C4-C5 -88°; O3-C4-C5-C6 1°; C5-C6-C7-C8 180°; O3-C4-O12-C13 -69° | 4.9
4: C1-C2-O3-C4 9°; C2-O3-C4-C5 62°; O3-C4-C5-C6 -141°; C5-C6-C7-C8 -178°; O3-C4-O12-C13 -59° | 5.2

## C=CO[C@H](/C=C\c1ccco1)OC

1: C1-C2-O3-C4 6°; C2-O3-C4-C5 -80°; O3-C4-C5-C6 152°; C5-C6-C7-C8 25°; O3-C4-O12-C13 -66° | 0.0
2: C1-C2-O3-C4 -173°; C2-O3-C4-C5 -171°; O3-C4-C5-C6 158°; C5-C6-C7-C8 -180°; O3-C4-O12-C13 64° | 1.9
3: C1-C2-O3-C4 171°; C2-O3-C4-C5 -83°; O3-C4-C5-C6 109°; C5-C6-C7-C8 178°; O3-C4-O12-C13 -67° | 3.4
4: C1-C2-O3-C4 -5°; C2-O3-C4-C5 -165°; O3-C4-C5-C6 91°; C5-C6-C7-C8 -22°; O3-C4-O12-C13 -163° | 5.5